Electron affinities of radicals, computed (isolated molecules, 298.15 K, machine-learned potential, ±2 kJ/mol)

| radical | anion | electron affinity (kJ/mol) |
| --- | --- | --- |
| [NH]CCNCF | [NH-]CCNCF | 104 |
| [NH]C1CCC(C=NO)C1 | [NH-]C1CCC(C=NO)C1 | 111 |
| O=C(OCc1ccccc1)[C](O)F | O=C(OCc1ccccc1)[C-](O)F | 137 |
| NC1CCC(C=N[O])C1 | NC1CCC(C=N[O-])C1 | 150 |
| CN(C)[CH]S(=O)(=O)NCN(C)C | CN(C)[CH-]S(=O)(=O)NCN(C)C | 155 |
| C=CC1C[C](C(C)C)C(=O)O1 | C=CC1C[C-](C(C)C)C(=O)O1 | 164 |
| [CH2]C(=O)OCC=NCO | [CH2-]C(=O)OCC=NCO | 201 |
| CCc1cccc(CCC[O])c1 | CCc1cccc(CCC[O-])c1 | 204 |
| C=Cc1cc([NH])on1 | C=Cc1cc([NH-])on1 | 209 |
| [CH2]S(=O)CC(N)N=O | [CH2-]S(=O)CC(N)N=O | 209 |
| CS(=O)CC([NH])N=O | CS(=O)CC([NH-])N=O | 221 |
| CC(=O)OCC=NC[O] | CC(=O)OCC=NC[O-] | 238 |
| CP(C)C1(SC2=C[N]C=C2)CCCCO1 | CP(C)C1(Sc2cc[n-]c2)CCCCO1 | 247 |
| CN(C)CC=CC([NH])=O | CN(C)CC=CC([NH-])=O | 283 |
| CN(C)C[N]S(=O)(=O)CN(C)C | CN(C)C[N-]S(=O)(=O)CN(C)C | 300 |
| [O]C(F)C(=O)OCc1ccccc1 | O=C(OCc1ccccc1)C([O-])F | 315 |